Conformers, calculated (gas phase, atoms numbered as in the SMILES, hydrogens last, machine-learned potential, ±0.4 kJ/mol)

CC#CCC(=O)/C=C(\O)CF:

conformer: shape | energy above the lowest (kJ/mol)
1: C3-C4-C5-O6 -162°; C4-C5-C7-C8 178°; C7-C8-O9-H18 0°; C7-C8-C10-F11 0°; hydrogen bond O9-H···O6 1.64 Å | 0.00
2: C3-C4-C5-O6 163°; C4-C5-C7-C8 -178°; C7-C8-O9-H18 0°; C7-C8-C10-F11 0°; hydrogen bond O9-H···O6 1.64 Å | 0.08
3: C3-C4-C5-O6 -144°; C4-C5-C7-C8 177°; C7-C8-O9-H18 0°; C7-C8-C10-F11 1°; hydrogen bond O9-H···O6 1.65 Å | 0.29
4: C3-C4-C5-O6 0°; C4-C5-C7-C8 -180°; C7-C8-O9-H18 0°; C7-C8-C10-F11 0°; hydrogen bond O9-H···O6 1.66 Å | 4.34

CC#CCC(=O)/C=C(/O)CN:

1: C3-C4-C5-O6 -139°; C4-C5-C7-C8 178°; C7-C8-O9-H18 -179°; C7-C8-C10-N11 180°; C8-C10-N11-H21 -121°; hydrogen bond O9-H···N11 1.83 Å | 0.00
2: C3-C4-C5-O6 141°; C4-C5-C7-C8 -179°; C7-C8-O9-H18 179°; C7-C8-C10-N11 -175°; C8-C10-N11-H21 110°; hydrogen bond O9-H···N11 1.83 Å | 0.00
3: C3-C4-C5-O6 -142°; C4-C5-C7-C8 178°; C7-C8-O9-H18 -180°; C7-C8-C10-N11 178°; C8-C10-N11-H21 123°; hydrogen bond O9-H···N11 1.83 Å | 0.07
4: C3-C4-C5-O6 135°; C4-C5-C7-C8 -177°; C7-C8-O9-H18 -180°; C7-C8-C10-N11 180°; C8-C10-N11-H21 120°; hydrogen bond O9-H···N11 1.83 Å | 0.13
5: C3-C4-C5-O6 1°; C4-C5-C7-C8 -179°; C7-C8-O9-H18 180°; C7-C8-C10-N11 180°; C8-C10-N11-H21 120°; hydrogen bond O9-H···N11 1.83 Å | 3.69

CC#CCC(=O)/C=C(\O)CN:

1: C3-C4-C5-O6 -160°; C4-C5-C7-C8 177°; C7-C8-O9-H18 0°; C7-C8-C10-N11 -122°; C8-C10-N11-H21 60°; hydrogen bond O9-H···O6 1.65 Å | 0.00
2: C3-C4-C5-O6 -174°; C4-C5-C7-C8 179°; C7-C8-O9-H18 0°; C7-C8-C10-N11 0°; C8-C10-N11-H21 -60°; hydrogen bond O9-H···O6 1.64 Å | 0.00
3: C3-C4-C5-O6 -169°; C4-C5-C7-C8 178°; C7-C8-O9-H18 0°; C7-C8-C10-N11 7°; C8-C10-N11-H21 -170°; hydrogen bond O9-H···O6 1.64 Å | 1.42
4: C3-C4-C5-O6 -163°; C4-C5-C7-C8 178°; C7-C8-O9-H18 0°; C7-C8-C10-N11 -126°; C8-C10-N11-H21 -57°; hydrogen bond O9-H···O6 1.64 Å | 5.01
5: C3-C4-C5-O6 -4°; C4-C5-C7-C8 180°; C7-C8-O9-H18 0°; C7-C8-C10-N11 -122°; C8-C10-N11-H21 60°; hydrogen bond O9-H···O6 1.66 Å | 5.33

CC#CCC(=O)/C=C(/O)COC:

1: C3-C4-C5-O6 -140°; C4-C5-C7-C8 179°; C7-C8-O9-H19 -179°; C7-C8-C10-O11 179°; C8-C10-O11-C12 -178°; hydrogen bond O9-H···O11 1.85 Å | 0.00
2: C3-C4-C5-O6 -141°; C4-C5-C7-C8 177°; C7-C8-O9-H19 -180°; C7-C8-C10-O11 -180°; C8-C10-O11-C12 -178°; hydrogen bond O9-H···O11 1.85 Å | 0.05
3: C3-C4-C5-O6 0°; C4-C5-C7-C8 180°; C7-C8-O9-H19 180°; C7-C8-C10-O11 -180°; C8-C10-O11-C12 179°; hydrogen bond O9-H···O11 1.85 Å | 3.92
4: C3-C4-C5-O6 0°; C4-C5-C7-C8 -180°; C7-C8-O9-H19 -180°; C7-C8-C10-O11 180°; C8-C10-O11-C12 179°; hydrogen bond O9-H···O11 1.85 Å | 4.01

CC#CCC(=O)/C=C(\O)COC:

1: C3-C4-C5-O6 161°; C4-C5-C7-C8 -179°; C7-C8-O9-H19 1°; C7-C8-C10-O11 12°; C8-C10-O11-C12 80°; hydrogen bond O9-H···O6 1.65 Å | 0.00
2: C3-C4-C5-O6 -162°; C4-C5-C7-C8 178°; C7-C8-O9-H19 0°; C7-C8-C10-O11 -1°; C8-C10-O11-C12 179°; hydrogen bond O9-H···O6 1.64 Å | 0.02
3: C3-C4-C5-O6 155°; C4-C5-C7-C8 -177°; C7-C8-O9-H19 0°; C7-C8-C10-O11 1°; C8-C10-O11-C12 -180°; hydrogen bond O9-H···O6 1.64 Å | 0.07
4: C3-C4-C5-O6 179°; C4-C5-C7-C8 180°; C7-C8-O9-H19 0°; C7-C8-C10-O11 11°; C8-C10-O11-C12 81°; hydrogen bond O9-H···O6 1.63 Å | 0.08
5: C3-C4-C5-O6 -3°; C4-C5-C7-C8 180°; C7-C8-O9-H19 0°; C7-C8-C10-O11 0°; C8-C10-O11-C12 180°; hydrogen bond O9-H···O6 1.66 Å | 4.01

CC#CCC(=O)/C=C(\O)Cl:

1: C3-C4-C5-O6 179°; C4-C5-C7-C8 -180°; C7-C8-O9-H17 0°; hydrogen bond O9-H···O6 1.57 Å | 0.00
2: C3-C4-C5-O6 -172°; C4-C5-C7-C8 178°; C7-C8-O9-H17 0°; hydrogen bond O9-H···O6 1.57 Å | 0.03
3: C3-C4-C5-O6 3°; C4-C5-C7-C8 180°; C7-C8-O9-H17 0°; hydrogen bond O9-H···O6 1.60 Å | 5.90